## Vibrations (calculated, isolated molecules, harmonic)

### CN(c1cccnn1)c1nc(C=O)c(C(=O)O)cc1P(C)C, C14H15N4O3P

Frequencies (harmonic, cm-1): 29, 30, 49, 60, 76, 86, 93, 117, 123, 145, 175, 186, 193, 203, 226, 240, 254, 273, 293, 304, 323, 337, 348, 364, 379, 386, 454, 488, 518, 537, 569, 620, 635, 644, 668, 687, 705, 726, 758, 764, 771, 797, 800, 823, 836, 880, 889, 892, 923, 943, 974, 987, 1004, 1009, 1030, 1034, 1059, 1102, 1125, 1146, 1150, 1168, 1199, 1223, 1229, 1282, 1310, 1320, 1335, 1343, 1351, 1389, 1415, 1425, 1441, 1462, 1465, 1467, 1470, 1478, 1482, 1489, 1493, 1522, 1564, 1600, 1611, 1635, 1741, 1793, 3028, 3030, 3033, 3046, 3116, 3119, 3129, 3133, 3143, 3169, 3196, 3208, 3208, 3220, 3350
Zero-point energy: 175.9 kcal/mol
Entropy at 298.15 K (vibrations below 60 cm^-1 counted as 60): 630.4 J/(mol K)
Rotational constants (GHz): 0.458, 0.180, 0.147

### CN(c1ccn(C)n1)c1nccc2cnccc12, C13H13N5

Frequencies (harmonic, cm-1): 25, 50, 63, 81, 110, 140, 166, 182, 202, 231, 266, 279, 324, 381, 416, 420, 455, 487, 508, 550, 564, 607, 617, 674, 706, 716, 732, 760, 795, 810, 812, 832, 851, 853, 910, 949, 977, 992, 1003, 1021, 1047, 1064, 1072, 1096, 1104, 1145, 1154, 1155, 1188, 1221, 1233, 1268, 1293, 1326, 1338, 1356, 1391, 1409, 1420, 1431, 1454, 1462, 1476, 1488, 1489, 1495, 1508, 1519, 1527, 1546, 1578, 1602, 1620, 1660, 3037, 3059, 3130, 3139, 3151, 3162, 3173, 3182, 3187, 3204, 3219, 3258, 3278
Zero-point energy: 155.6 kcal/mol
Entropy at 298.15 K (vibrations below 60 cm^-1 counted as 60): 513.6 J/(mol K)
Rotational constants (GHz): 0.756, 0.321, 0.247

### CN(c1ccn[nH]1)[C@@H]1C[C@H](N(C)[C@]23CCCCC[C@H]2CCCC3)C1, C20H34N4

Frequencies (harmonic, cm-1): 20, 24, 34, 56, 98, 110, 112, 134, 160, 174, 187, 199, 202, 218, 233, 243, 261, 276, 291, 306, 336, 349, 358, 373, 390, 398, 408, 435, 452, 460, 489, 509, 520, 535, 553, 584, 599, 626, 664, 673, 702, 718, 768, 771, 783, 798, 824, 833, 852, 863, 885, 885, 913, 929, 930, 944, 955, 961, 966, 986, 1003, 1008, 1020, 1041, 1051, 1057, 1063, 1075, 1087, 1095, 1097, 1105, 1119, 1123, 1129, 1136, 1150, 1156, 1164, 1168, 1173, 1183, 1199, 1211, 1218, 1229, 1239, 1244, 1245, 1264, 1273, 1279, 1281, 1284, 1286, 1302, 1308, 1321, 1333, 1335, 1342, 1362, 1370, 1373, 1376, 1378, 1380, 1388, 1389, 1392, 1399, 1403, 1410, 1415, 1447, 1459, 1462, 1474, 1484, 1489, 1490, 1495, 1501, 1501, 1504, 1506, 1509, 1514, 1515, 1517, 1522, 1522, 1523, 1617, 2953, 2962, 2974, 2975, 3019, 3022, 3024, 3026, 3028, 3031, 3036, 3036, 3049, 3051, 3054, 3057, 3064, 3072, 3073, 3079, 3081, 3083, 3092, 3098, 3104, 3106, 3111, 3126, 3135, 3144, 3147, 3251, 3281, 3691
Zero-point energy: 331.4 kcal/mol
Entropy at 298.15 K (vibrations below 60 cm^-1 counted as 60): 640.9 J/(mol K)
Rotational constants (GHz): 0.464, 0.121, 0.113

### CN(c1ccn[nH]1)[C@@H]1C[C@H](N(C)[C@]23CCCCC[C@@H]2CCCC3)C1, C20H34N4

Frequencies (harmonic, cm-1): 24, 27, 30, 61, 69, 86, 126, 154, 161, 176, 192, 202, 219, 237, 251, 266, 277, 288, 296, 316, 339, 350, 360, 372, 382, 389, 405, 412, 453, 466, 480, 486, 503, 526, 541, 562, 592, 611, 660, 672, 715, 719, 769, 771, 794, 810, 823, 824, 851, 872, 876, 885, 897, 921, 929, 936, 958, 960, 978, 983, 993, 999, 1013, 1033, 1046, 1059, 1071, 1078, 1083, 1087, 1094, 1107, 1114, 1118, 1123, 1130, 1145, 1154, 1160, 1168, 1172, 1173, 1189, 1209, 1213, 1234, 1241, 1245, 1260, 1263, 1268, 1276, 1279, 1287, 1297, 1299, 1308, 1321, 1335, 1338, 1350, 1369, 1376, 1378, 1378, 1383, 1386, 1390, 1392, 1393, 1407, 1408, 1416, 1435, 1446, 1459, 1465, 1477, 1478, 1483, 1490, 1491, 1492, 1494, 1501, 1502, 1505, 1510, 1514, 1515, 1519, 1524, 1532, 1617, 2971, 2977, 2983, 3001, 3006, 3009, 3012, 3016, 3018, 3027, 3030, 3033, 3035, 3046, 3047, 3053, 3061, 3065, 3070, 3071, 3074, 3079, 3081, 3088, 3092, 3099, 3105, 3118, 3132, 3145, 3155, 3250, 3281, 3698
Zero-point energy: 331.2 kcal/mol
Entropy at 298.15 K (vibrations below 60 cm^-1 counted as 60): 641.3 J/(mol K)
Rotational constants (GHz): 0.467, 0.123, 0.107

### CN(c1ccn[nH]1)[C@H]1CC[C@H]([Si](C)(C)C)[C@H](NN)C1, C13H27N5Si

Frequencies (harmonic, cm-1): 32, 40, 43, 64, 82, 86, 105, 139, 151, 162, 171, 173, 179, 184, 194, 203, 206, 223, 254, 268, 280, 310, 317, 334, 360, 384, 411, 442, 446, 487, 514, 574, 616, 640, 665, 676, 696, 698, 701, 706, 729, 749, 752, 764, 802, 821, 858, 863, 864, 888, 892, 914, 928, 941, 946, 956, 1000, 1020, 1039, 1055, 1075, 1087, 1106, 1115, 1134, 1143, 1151, 1166, 1198, 1222, 1235, 1249, 1269, 1280, 1283, 1284, 1291, 1300, 1314, 1330, 1340, 1341, 1359, 1373, 1381, 1389, 1400, 1425, 1449, 1458, 1462, 1465, 1466, 1469, 1474, 1481, 1488, 1495, 1502, 1507, 1520, 1523, 1542, 1619, 1683, 2983, 2990, 3017, 3020, 3022, 3025, 3027, 3027, 3032, 3051, 3064, 3069, 3081, 3086, 3102, 3103, 3104, 3106, 3116, 3126, 3155, 3248, 3271, 3447, 3535, 3565, 3706
Zero-point energy: 252.9 kcal/mol
Entropy at 298.15 K (vibrations below 60 cm^-1 counted as 60): 642.6 J/(mol K)
Rotational constants (GHz): 0.757, 0.172, 0.154

### CN(c1ccnc2cnnnc12)[Si](C)(C)C, C10H15N5Si

Frequencies (harmonic, cm-1): 35, 64, 83, 114, 125, 142, 156, 167, 183, 218, 219, 230, 241, 258, 276, 315, 340, 379, 415, 434, 469, 500, 548, 565, 618, 637, 686, 693, 709, 713, 715, 770, 792, 810, 833, 840, 850, 864, 870, 875, 905, 963, 969, 997, 1059, 1113, 1143, 1177, 1207, 1211, 1257, 1290, 1295, 1302, 1323, 1348, 1377, 1393, 1456, 1460, 1461, 1467, 1471, 1476, 1478, 1480, 1494, 1510, 1525, 1586, 1604, 1635, 3016, 3024, 3028, 3032, 3086, 3098, 3101, 3108, 3116, 3133, 3152, 3167, 3170, 3189, 3229
Zero-point energy: 154.2 kcal/mol
Entropy at 298.15 K (vibrations below 60 cm^-1 counted as 60): 533.2 J/(mol K)
Rotational constants (GHz): 0.785, 0.420, 0.306